## Enthalpies of isomers (calculated, gas phase, 298.15 K)

### C11H11FO4 (±0.03 eV)

isomer                             enthalpy above the lowest of these (eV)
CC(=O)O[C@@H](Cc1ccc(F)cc1)C(=O)O  0.000
COC(=O)[C@@H](Cc1ccc(F)cc1)C(=O)O  0.157
COC(=O)[C@@H](O)C(=O)Cc1ccc(F)cc1  0.976

### C3H2F2O2 (±0.014 eV)

isomer         enthalpy above the lowest of these (eV)
O=C(F)CC(=O)F  0.000
O=CC(=O)C(F)F  1.584

### C18H19N3 (±0.013 eV)

isomer                                    enthalpy above the lowest of these (eV)
N#C[C@@H]1CCC[C@H](Cc2ccnnc2)c2ccccc2C1   0.000
N#C[C@@H]1CCC[C@@H](Cc2ccnnc2)c2ccccc2C1  0.050

### C11H16ClN3O2 (±0.012 eV)

isomer                                     enthalpy above the lowest of these (eV)
CC(C)[C@@H]1CC[C@@]1(Cl)C(=O)Nc1c[nH]nc1O  0.000
CC(C)[C@@H]1CC[C@]1(Cl)C(=O)Nc1c[nH]nc1O   0.008

### C11H18F3N7O3 (±0.015 eV)

isomer                                                 enthalpy above the lowest of these (eV)
OC[C@@]1(NC/C=N/O)CC[C@H](OC(F)(F)F)[C@@H]1NCn1cnnn1   0.000
OC[C@@]1(NC/C=N/O)CC[C@H](OC(F)(F)F)[C@H]1NCn1cnnn1    0.039
OC[C@@]1(NC/C=N/O)CC[C@@H](OC(F)(F)F)[C@H]1NCn1cnnn1   0.104
OC[C@@]1(NC/C=N/O)CC[C@@H](OC(F)(F)F)[C@@H]1NCn1cnnn1  0.138

### C6H11NO4 (±0.009 eV)

isomer               enthalpy above the lowest of these (eV)
COC/N=C(\CC(=O)O)OC  0.000
COC/N=C(/CC(=O)O)OC  0.118

### C17H23N3O4 (±0.015 eV)

isomer                                             enthalpy above the lowest of these (eV)
NC(=O)c1cccc(NC(=O)CO[C@@H]2CCCCC[C@@H]2/C=N/O)c1  0.000
NC(=O)c1cccc(NC(=O)CO[C@@H]2CCCCC[C@H]2/C=N/O)c1   0.123
NC(=O)c1cccc(NC(=O)CO[C@@H]2CCCCC[C@H]2/C=N\O)c1   0.227
NC(=O)c1cccc(NC(=O)CO[C@@H]2CCCCC[C@@H]2/C=N\O)c1  0.277

### C9H11F3O2 (±0.01 eV)

isomer                       enthalpy above the lowest of these (eV)
C=C(C)C(=C)CO/C=C\OC(F)(F)F  0.000
C=C(C)C(=C)CO/C=C/OC(F)(F)F  0.011